# Bonds broken and formed, computed (isolated molecules, 298.15 K, bond dissociation enthalpies in kJ/mol, machine-learned potential, ±2 kJ/mol)

O=CC1NC1[N+](=O)[O-] + [H][H] -> O=[N+]([O-])C1CN1 + C=O
Broken: C-C in O=CC1NC1[N+](=O)[O-] 367, H-H in [H][H] 435
Formed: C-H in O=[N+]([O-])C1CN1 441, C-H in C=O 368
ΔH = 802 - 809 = -7 kJ/mol

NCC1CCCC1CO + N -> NC1CCCC1CO + CN
Broken: C-C in NCC1CCCC1CO 348, N-H in N 449
Formed: C-N in NC1CCCC1CO 364, C-H in CN 388
ΔH = 797 - 752 = 45 kJ/mol

CCCCCC(C)C + ClCl -> CCl + CCCCCC(C)Cl
Broken: C-C in CCCCCC(C)C 368, Cl-Cl in ClCl 242
Formed: C-Cl in CCl 350, C-Cl in CCCCCC(C)Cl 359
ΔH = 610 - 709 = -99 kJ/mol